# Reaction enthalpies from bond strengths (calculated, isolated molecules, 298.15 K, bond dissociation enthalpies in kJ/mol, from a machine-learned potential, ±3 kJ/mol)

Cc1ccc(CC(F)OC(F)(F)F)cc1 + hydrogen, [H][H] → fluoroform, FC(F)F + Cc1ccc(CC(O)F)cc1: ΔH -33.6 kJ/mol
  broken: C-O in Cc1ccc(CC(F)OC(F)(F)F)cc1 420.7, H-H in hydrogen, [H][H] 435.4
  formed: C-H in fluoroform, FC(F)F 446.1, O-H in Cc1ccc(CC(O)F)cc1 443.6